Isomers (calculated, isolated molecules, 298.15 K, ±0.3 kcal/mol)

**C19H24N2S**

isomer: enthalpy above the lowest of these (kcal/mol)
C(=N/c1cc2sccc2cn1)/[C@H]1CCCCC[C@H]2CCC[C@H]21: 2.7
C(=N/c1cc2sccc2cn1)/[C@H]1CCCCC[C@@H]2CCC[C@H]21: 0.9
C(=N/c1cc2sccc2cn1)/[C@H]1CCCCC[C@H]2CCC[C@@H]21: 0.3
C(=N/c1cc2sccc2cn1)/[C@H]1CCCCC[C@@H]2CCC[C@@H]21: 0.0

**C12H9NO**

C=C/C=C(\C=O)c1ccc(C#N)cc1: 3.1
C=C/C=C(/C=O)c1ccc(C#N)cc1: 0.0